Bond lengths and angles (calculated, isolated molecules, atoms numbered as in the SMILES, hydrogens last)

O=C(N[C@@H]1CC[C@@H]2CCC[C@@H]2C1)[C@@H]1C[C@H]2NCC[C@H]2S1:

bond: length (Å)
O1=C2: 1.222
C2-N3: 1.347
N3-C4: 1.452
C4-C5: 1.520
C5-C6: 1.526
C6-C7: 1.526
C7-C8: 1.539
C8-C9: 1.547
C9-C10: 1.541
C10-C11: 1.528
C11-C12: 1.527
C2-C13: 1.523
C13-C14: 1.535
C14-C15: 1.512
C15-N16: 1.460
N16-C17: 1.465
C17-C18: 1.550
C18-C19: 1.537
C19-S20: 1.832
C12-C4: 1.524
S20-C13: 1.825
C11-C7: 1.535
C19-C15: 1.541

angle: value (degrees)
O1-C2-N3: 123.7
O1-C2-C13: 119.0
N3-C2-C13: 117.3
C2-N3-C4: 121.6
N3-C4-C5: 110.1
N3-C4-C12: 111.5
C5-C4-C12: 110.4
C4-C5-C6: 110.5
C5-C6-C7: 113.0
C6-C7-C8: 115.2
C6-C7-C11: 114.0
C8-C7-C11: 103.9
C7-C8-C9: 105.9
C8-C9-C10: 105.7

O=C(N[C@@H]1CC[C@@H]2CCC[C@H]2C1)[C@H]1C[C@@H]2NCC[C@H]2S1:

bond: length (Å)
O1=C2: 1.223
C2-N3: 1.344
N3-C4: 1.456
C4-C5: 1.533
C5-C6: 1.529
C6-C7: 1.517
C7-C8: 1.524
C8-C9: 1.550
C9-C10: 1.550
C10-C11: 1.525
C11-C12: 1.519
C2-C13: 1.532
C13-C14: 1.546
C14-C15: 1.511
C15-N16: 1.452
N16-C17: 1.492
C17-C18: 1.555
C18-C19: 1.517
C19-S20: 1.806
C12-C4: 1.530
S20-C13: 1.853
C11-C7: 1.526
C19-C15: 1.511

angle: value (degrees)
O1-C2-N3: 123.7
O1-C2-C13: 118.9
N3-C2-C13: 117.4
C2-N3-C4: 122.3
N3-C4-C5: 110.8
N3-C4-C12: 108.9
C5-C4-C12: 111.7
C4-C5-C6: 112.6
C5-C6-C7: 109.5
C6-C7-C8: 118.8
C6-C7-C11: 111.4
C8-C7-C11: 102.2
C7-C8-C9: 104.3
C8-C9-C10: 105.9

O=C(N[C@@H]1CC[C@H]2CCC[C@H]2CC1)c1ccc2c(c1)CCC2:

bond: length (Å)
O1=C2: 1.222
C2-N3: 1.357
N3-C4: 1.456
C4-C5: 1.522
C5-C6: 1.528
C6-C7: 1.523
C7-C8: 1.537
C8-C9: 1.524
C9-C10: 1.524
C10-C11: 1.539
C11-C12: 1.524
C12-C13: 1.527
C2-C14: 1.497
C14:C15: 1.396
C15:C16: 1.390
C16:C17: 1.389
C17:C18: 1.394
C18:C19: 1.387
C18-C20: 1.507
C20-C21: 1.539
C21-C22: 1.539
C13-C4: 1.525
C19:C14: 1.397
C11-C7: 1.563
C22-C17: 1.507

angle: value (degrees)
O1-C2-N3: 122.3
O1-C2-C14: 121.9
N3-C2-C14: 115.8
C2-N3-C4: 122.0
N3-C4-C5: 108.2
N3-C4-C13: 109.8
C5-C4-C13: 115.0
C4-C5-C6: 114.5
C5-C6-C7: 115.3
C6-C7-C8: 111.7
C6-C7-C11: 117.3
C8-C7-C11: 105.1
C7-C8-C9: 104.5
C8-C9-C10: 101.8

O=C(N[C@H]1CC[C@H]2CCC[C@H]2CC1)c1ccc2c(c1)CCC2:

bond: length (Å)
O1=C2: 1.223
C2-N3: 1.357
N3-C4: 1.456
C4-C5: 1.521
C5-C6: 1.527
C6-C7: 1.529
C7-C8: 1.532
C8-C9: 1.525
C9-C10: 1.529
C10-C11: 1.546
C11-C12: 1.529
C12-C13: 1.529
C2-C14: 1.497
C14:C15: 1.396
C15:C16: 1.393
C16:C17: 1.387
C17:C18: 1.396
C18:C19: 1.385
C18-C20: 1.507
C20-C21: 1.539
C21-C22: 1.539
C13-C4: 1.527
C19:C14: 1.396
C11-C7: 1.558
C22-C17: 1.507

angle: value (degrees)
O1-C2-N3: 122.2
O1-C2-C14: 121.8
N3-C2-C14: 116.0
C2-N3-C4: 121.7
N3-C4-C5: 107.8
N3-C4-C13: 110.2
C5-C4-C13: 114.8
C4-C5-C6: 115.4
C5-C6-C7: 117.6
C6-C7-C8: 115.9
C6-C7-C11: 117.7
C8-C7-C11: 105.0
C7-C8-C9: 102.8
C8-C9-C10: 102.4